Vibrations (computed, isolated molecules, harmonic)

**COB(OC)[C@H]1COC[C@H](C#N)[C@@]1([C@H](N)S(C)(=O)=O)S(C)(=O)=O, C11H21BN2O7S2**

Frequencies (harmonic, cm-1): 41, 53, 63, 69, 80, 90, 101, 110, 122, 140, 154, 158, 164, 174, 177, 188, 197, 210, 222, 236, 243, 260, 266, 275, 286, 294, 311, 333, 353, 360, 375, 382, 401, 438, 460, 470, 488, 503, 526, 537, 582, 593, 622, 636, 647, 690, 717, 767, 818, 841, 852, 872, 913, 955, 969, 978, 982, 984, 993, 1015, 1024, 1066, 1081, 1096, 1123, 1140, 1148, 1159, 1174, 1182, 1185, 1189, 1201, 1214, 1230, 1247, 1278, 1280, 1308, 1324, 1348, 1350, 1359, 1365, 1367, 1373, 1389, 1398, 1405, 1421, 1428, 1447, 1462, 1465, 1485, 1489, 1502, 1506, 1509, 1513, 1516, 1520, 1522, 1643, 2291, 3020, 3027, 3030, 3040, 3043, 3060, 3070, 3071, 3096, 3113, 3117, 3121, 3124, 3139, 3146, 3162, 3170, 3183, 3209, 3504, 3609
Zero-point energy: 918.2 kJ/mol
Entropy at 298.15 K (vibrations below 60 cm^-1 counted as 60): 696.4 J/(mol K)
Rotational constants (GHz): 0.294, 0.224, 0.212

**Cc1ccc(C=C=CCc2ccc(C)cc2)cc1, C18H18**

Frequencies (harmonic, cm-1): 1, 12, 20, 23, 42, 56, 71, 121, 135, 196, 241, 268, 287, 339, 347, 368, 379, 410, 415, 416, 468, 508, 527, 569, 597, 649, 651, 708, 723, 741, 765, 788, 824, 838, 845, 851, 857, 859, 896, 914, 960, 964, 985, 993, 1002, 1008, 1025, 1039, 1041, 1064, 1065, 1122, 1128, 1134, 1190, 1199, 1202, 1223, 1227, 1242, 1244, 1288, 1312, 1329, 1334, 1347, 1350, 1417, 1418, 1427, 1443, 1466, 1487, 1494, 1494, 1504, 1504, 1553, 1554, 1621, 1625, 1662, 1665, 2009, 3038, 3038, 3047, 3100, 3102, 3103, 3125, 3126, 3135, 3143, 3160, 3164, 3165, 3167, 3176, 3182, 3182, 3184
Zero-point energy: 792.1 kJ/mol
Entropy at 298.15 K (vibrations below 60 cm^-1 counted as 60): 566.8 J/(mol K)
Rotational constants (GHz): 0.674, 0.200, 0.158

**CN(C)C(=S)CCN, C5H12N2S**

Frequencies (harmonic, cm-1): 59, 70, 106, 136, 161, 202, 249, 285, 303, 397, 434, 460, 506, 634, 689, 856, 893, 909, 943, 1051, 1086, 1111, 1129, 1150, 1159, 1186, 1195, 1250, 1337, 1352, 1361, 1422, 1437, 1448, 1480, 1490, 1498, 1510, 1512, 1529, 1559, 1662, 3028, 3038, 3044, 3076, 3093, 3114, 3127, 3130, 3152, 3162, 3487, 3577
Zero-point energy: 462.0 kJ/mol
Entropy at 298.15 K (vibrations below 60 cm^-1 counted as 60): 413.8 J/(mol K)
Rotational constants (GHz): 1.936, 1.498, 1.022

**OCc1cccc(Cl)n1, C6H6ClNO**

Frequencies (harmonic, cm-1): 28, 168, 174, 189, 348, 399, 415, 451, 460, 565, 623, 698, 738, 796, 896, 907, 1007, 1011, 1038, 1097, 1122, 1162, 1190, 1243, 1269, 1281, 1336, 1438, 1467, 1490, 1517, 1612, 1639, 3013, 3040, 3193, 3208, 3231, 3709
Zero-point energy: 294.1 kJ/mol
Entropy at 298.15 K (vibrations below 60 cm^-1 counted as 60): 373.6 J/(mol K)
Rotational constants (GHz): 2.118, 1.067, 0.713

**COC(=O)C/N=C(\CC(F)F)OC, C7H11F2NO3**

Frequencies (harmonic, cm-1): 11, 34, 64, 67, 82, 119, 149, 168, 186, 208, 239, 251, 315, 368, 369, 414, 462, 502, 561, 587, 639, 696, 746, 842, 897, 911, 1009, 1028, 1040, 1100, 1113, 1141, 1152, 1186, 1186, 1217, 1230, 1241, 1247, 1252, 1316, 1345, 1390, 1407, 1434, 1462, 1480, 1480, 1491, 1497, 1503, 1509, 1509, 1746, 1801, 3021, 3061, 3067, 3096, 3121, 3130, 3143, 3150, 3162, 3173, 3183
Zero-point energy: 494.7 kJ/mol
Entropy at 298.15 K (vibrations below 60 cm^-1 counted as 60): 503.5 J/(mol K)
Rotational constants (GHz): 1.022, 0.450, 0.361

**NN[C@H]1N(C(=O)C/C=C/C=O)[C@@H]2N[C@@H]2C[C@]1(N)OCCS, C12H21N5O3S**

Frequencies (harmonic, cm-1): 11, 30, 34, 44, 62, 88, 101, 114, 120, 125, 136, 171, 199, 211, 227, 258, 259, 277, 285, 295, 318, 330, 348, 353, 372, 382, 400, 456, 470, 495, 503, 516, 543, 586, 627, 656, 690, 718, 760, 775, 784, 802, 811, 817, 845, 863, 896, 940, 954, 956, 976, 990, 995, 1004, 1015, 1019, 1020, 1036, 1050, 1065, 1076, 1100, 1103, 1136, 1148, 1151, 1175, 1207, 1216, 1231, 1237, 1266, 1268, 1270, 1286, 1309, 1323, 1332, 1333, 1348, 1351, 1365, 1396, 1408, 1411, 1417, 1422, 1444, 1468, 1469, 1482, 1488, 1505, 1546, 1644, 1672, 1688, 1716, 1751, 2683, 2914, 3002, 3050, 3054, 3059, 3072, 3086, 3102, 3113, 3127, 3131, 3169, 3176, 3185, 3467, 3502, 3521, 3540, 3571, 3614
Zero-point energy: 912.0 kJ/mol
Entropy at 298.15 K (vibrations below 60 cm^-1 counted as 60): 642.3 J/(mol K)
Rotational constants (GHz): 0.512, 0.157, 0.143